Vibrations (computed, gas phase, harmonic):

**N#C[C@H]1CC[C@H](c2cccs2)CC1, C11H13NS**

Harmonic vibrations (cm^-1): 23, 52, 84, 137, 154, 232, 238, 252, 317, 344, 439, 451, 467, 520, 531, 555, 607, 645, 707, 708, 766, 800, 808, 839, 871, 898, 912, 914, 951, 981, 1033, 1059, 1063, 1074, 1099, 1116, 1127, 1166, 1211, 1226, 1246, 1272, 1290, 1318, 1328, 1335, 1335, 1369, 1378, 1384, 1406, 1415, 1486, 1486, 1492, 1497, 1506, 1580, 2290, 3010, 3021, 3028, 3032, 3039, 3046, 3087, 3089, 3096, 3099, 3205, 3224, 3255
Zero-point energy: 135.8 kcal/mol
Entropy at 298.15 K (vibrations below 60 cm^-1 counted as 60): 449.5 J/(mol K)
Rotational constants (GHz): 2.424, 0.312, 0.311

**N#CC[C@H]1CC[C@H](C(F)(F)F)CC1, C9H12F3N**

Harmonic vibrations (cm^-1): 51, 55, 86, 121, 160, 216, 229, 267, 289, 312, 370, 400, 409, 460, 466, 474, 564, 577, 662, 714, 786, 806, 844, 884, 903, 925, 933, 991, 1010, 1051, 1083, 1086, 1118, 1128, 1160, 1181, 1206, 1245, 1264, 1273, 1298, 1301, 1328, 1338, 1351, 1364, 1375, 1388, 1402, 1419, 1434, 1478, 1492, 1499, 1503, 1514, 2296, 3017, 3024, 3030, 3036, 3039, 3051, 3058, 3075, 3079, 3103, 3104, 3106
Zero-point energy: 127.6 kcal/mol
Entropy at 298.15 K (vibrations below 60 cm^-1 counted as 60): 455.5 J/(mol K)
Rotational constants (GHz): 1.839, 0.373, 0.368